Dissociation curves (calculated, gas phase, molecules kept rigid in the shapes that they have in contact, zero with the same shapes far apart, from a machine-learned potential, ±0.1 kcal/mol)

c1ccccc1 (benzene) and Nc1ccccc1 (aniline), C···C

distance (Å)  interaction energy (kcal/mol)
2.92          -2.0
3.12          -4.1
3.32          -4.6
3.52          -4.4
3.72          -3.8
4.02          -2.9
4.32          -2.2
4.82          -1.3
5.32          -0.8
6.32          -0.3
7.32          -0.2
9.32          -0.1

C#CC[SiH2]C#C and CBr (bromomethane), Si···Br

distance (Å)  interaction energy (kcal/mol)
3.57          -1.9
3.77          -3.0
3.97          -3.3
4.17          -3.1
4.37          -2.8
4.67          -2.1
4.97          -1.6
5.47          -1.0
5.97          -0.6
6.97          -0.2
7.97          -0.1
9.97          0.0

C[C@@H]([SiH3])Cl and CS (methanethiol), Si···S

distance (Å)  interaction energy (kcal/mol)
3.96          -1.9
4.16          -2.7
4.36          -2.9
4.56          -2.8
4.76          -2.5
5.06          -2.0
5.36          -1.6
5.86          -1.0
6.36          -0.6
7.36          -0.3
8.36          -0.2
10.36         -0.1

CCOC(=O)O and CC(=O)O (acetic acid), H···O

distance (Å)  interaction energy (kcal/mol)
1.35          -2.7
1.55          -9.4
1.75          -10.7
1.95          -10.0
2.15          -8.6
2.45          -6.4
2.75          -4.7
3.25          -2.8
3.75          -1.7
4.75          -0.7
5.75          -0.3
7.75          -0.1

C[C@@](N)(S)C#N and CCl (chloromethane), S···Cl

distance (Å)  interaction energy (kcal/mol)
3.60          -3.9
3.80          -5.8
4.00          -6.3
4.20          -6.0
4.40          -5.4
4.70          -4.3
5.00          -3.4
5.50          -2.2
6.00          -1.5
7.00          -0.7
8.00          -0.4
10.00         -0.2

FC[C@@H]1CS1 and NC=O (formamide), S···H

distance (Å)  interaction energy (kcal/mol)
2.09          -3.4
2.29          -6.8
2.49          -7.6
2.69          -7.2
2.89          -6.3
3.19          -4.9
3.49          -3.6
3.99          -2.2
4.49          -1.4
5.49          -0.6
6.49          -0.3
8.49          -0.1